# Calculated heats of reaction (isolated molecules, 298.15 K, from a machine-learned potential, ±3 kJ/mol)

reaction	type	ΔH (kJ/mol)	ΔG (kJ/mol)	log10 K
O=C(C=CCBr)CC(F)(F)F + NO (hydroxylamine) ⇌ ON=C(C=CCBr)CC(F)(F)F + O (water)	oxime formation	-58.8	-50.9	8.9
O=C(C=CCBr)CC1CC1 + BrBr (bromine) ⇌ O=C(CC1CC1)C(Br)C(Br)CBr	addition of bromine to the C=C bond	-104.7	-53.1	9.3
O=C(C=CCBr)CCc1ccccc1 + NO (hydroxylamine) ⇌ ON=C(C=CCBr)CCc1ccccc1 + O (water)	oxime formation	-58.0	-47.3	8.3
O=C(C=CCBr)CCl + Br (hydrogen bromide) ⇌ O=C(CCl)CC(Br)CBr	addition of hydrogen bromide to the C=C bond	-71.2	-24.1	4.2
O=C(C=CCBr)CS + C#N (hydrogen cyanide) ⇌ N#CC(O)(C=CCBr)CS	addition of hydrogen cyanide to the carbonyl group	-46.1	3.6	-0.6
O=C(C=CCBr)C[N+](=O)[O-] + Cl (hydrogen chloride) ⇌ O=C(CC(Cl)CBr)C[N+](=O)[O-]	addition of hydrogen chloride to the C=C bond	-57.3	-10.3	1.8
O=C(C=CCC(F)(F)F)CC1CC1 + BrBr (bromine) ⇌ O=C(CC1CC1)C(Br)C(Br)CC(F)(F)F	addition of bromine to the C=C bond	-98.2	-47.3	8.3
O=C(C=CCC(F)(F)F)CCc1ccccc1 + [H][H] (hydrogen) ⇌ O=C(CCCC(F)(F)F)CCc1ccccc1	hydrogenation of the C=C bond	-121.9	-85.0	14.9